## Deprotonation enthalpies, calculated (isolated molecules, 298.15 K, machine-learned potential, ±0.5 kcal/mol)

### C=CC1CCOC1NO

ion formed	atom	deprotonation enthalpy (kcal/mol)
C=CC1CCOC1N[O-]	O	369.3
C=CC1CCOC1[N-]O	N	374.3

### C=CC1CNCO1

ion formed	atom	deprotonation enthalpy (kcal/mol)
C=CC1C[N-]CO1	N	379.9